# Conformers (computed, gas phase, atoms numbered as in the SMILES, hydrogens last, from a machine-learned potential, ±0.4 kJ/mol)

## CO[C@H]1CC[C@@H]2SCC[C@@H]12

conformer,shape,energy above the lowest (kJ/mol)
1,C1-O2-C3-C4 79°,0.00
2,C1-O2-C3-C4 157°,1.57
3,C1-O2-C3-C4 -58°,18.64

## CO[C@H]1CC[C@H]2SCC[C@H]2C1

conformer,shape,energy above the lowest (kJ/mol)
1,C1-O2-C3-C4 75°; O2 on C3 equatorial; S7 on C6 axial; C9 on C10 equatorial,0.00
2,C1-O2-C3-C4 163°; O2 on C3 equatorial; S7 on C6 axial; C9 on C10 equatorial,0.79
3,C1-O2-C3-C4 70°; O2 on C3 axial; S7 on C6 equatorial; C9 on C10 axial,2.72
4,C1-O2-C3-C4 169°; O2 on C3 axial; S7 on C6 equatorial; C9 on C10 axial,3.26
5,C1-O2-C3-C4 -56°; O2 on C3 equatorial; S7 on C6 axial; C9 on C10 equatorial,7.61

## CO[C@H]1CC[C@H]2SCC[C@@H]2C1

conformer,shape,energy above the lowest (kJ/mol)
1,C1-O2-C3-C4 70°; O2 on C3 axial; S7 on C6 equatorial; C9 on C10 equatorial,0.00
2,C1-O2-C3-C4 167°; O2 on C3 axial; S7 on C6 equatorial; C9 on C10 equatorial,0.50
3,C1-O2-C3-C4 170°,23.48
4,C1-O2-C3-C4 78°,23.55
5,C1-O2-C3-C4 -70°; O2 on C3 axial; S7 on C6 equatorial; C9 on C10 equatorial,25.19

## CO[C@H]1CC[C@@H]2SCC[C@@H]2C1

conformer,shape,energy above the lowest (kJ/mol)
1,C1-O2-C3-C4 77°; O2 on C3 equatorial; S7 on C6 equatorial; C9 on C10 axial,0.00
2,C1-O2-C3-C4 163°; O2 on C3 equatorial; S7 on C6 equatorial; C9 on C10 axial,0.72
3,C1-O2-C3-C4 -55°; O2 on C3 equatorial; S7 on C6 equatorial; C9 on C10 axial,9.44
4,C1-O2-C3-C4 173°,10.07
5,C1-O2-C3-C4 80°,11.20

## CO[C@H]1CC[C@H]2SCN[C@H]3CCC[C@]23C1

conformer,shape,energy above the lowest (kJ/mol)
1,C1-O2-C3-C4 80°,0.00
2,C1-O2-C3-C4 173°,0.05
3,C1-O2-C3-C4 80°,6.58
4,C1-O2-C3-C4 173°,7.89
5,C1-O2-C3-C4 -56°,17.43

## CO[C@H]1CC[C@H]2SCN[C@H]3CCC[C@@]23C1

conformer,shape,energy above the lowest (kJ/mol)
1,C1-O2-C3-C4 164°; O2 on C3 axial; S7 on C6 equatorial; C13 on C14 axial; C10 on C14 equatorial; C5 on C6 equatorial; C11 on C10 equatorial; C13 on C14 axial; C15 on C14 equatorial,0.00
2,C1-O2-C3-C4 78°; O2 on C3 axial; S7 on C6 equatorial; C13 on C14 axial; C10 on C14 equatorial; C5 on C6 equatorial; C11 on C10 equatorial; C13 on C14 axial; C15 on C14 equatorial,0.42
3,C1-O2-C3-C4 170°,17.62
4,C1-O2-C3-C4 168°,24.57
5,C1-O2-C3-C4 76°,25.41